Computed tautomers (gas phase, 298.15 K, ±3 kJ/mol)

tautomer A	tautomer B	ΔH (A to B) (kJ/mol)	ΔG (A to B) (kJ/mol)
CC(=O)Nc1cc(O)cc(C(C)C)c1	CC(O)=NC1=CC(=C(C)C)CC(=O)C1	123	119
CC(=O)Nc1cc(O)cc(C(C)C)c1	C=C(O)Nc1cc(O)cc(C(C)C)c1	103	106
CC(=O)Nc1cc(O)cc(C(C)C)c1	CC(=O)NC1=CC(=O)CC(C(C)C)=C1	65	62
CC(=O)Nc1cc(O)cc(C(C)C)c1	CC(=O)N=C1C=C(O)C=C(C(C)C)C1	114	114